Electron affinities of radicals (computed, isolated molecules, 298.15 K, ±0.4 kcal/mol)

radical	anion	electron affinity (kcal/mol)
C#CC(C)([NH])O	C#CC(C)([NH-])O	40.3
[O]CC1COC(S)C1	[O-]CC1COC(S)C1	52.1
C#CC(C)(N)[O]	C#CC(C)(N)[O-]	55.8
OCC1COC([S])C1	OCC1COC([S-])C1	58.8
[C]#CC(C)(N)O	[C-]#CC(C)(N)O	76.8